Reaction enthalpies from bond strengths, calculated (gas phase, 298.15 K, bond dissociation enthalpies in kJ/mol, ±1.8 kJ/mol)

CC(C)(F)CN + hydrogen sulfide (S) -> NCS + CC(C)F
Broken: C-C in CC(C)(F)CN 349, S-H in hydrogen sulfide (S) 380
Formed: C-S in NCS 289, C-H in CC(C)F 410
ΔH = 729 - 699 = 30 kJ/mol